Reaction enthalpies from bond strengths, computed (isolated molecules, 298.15 K, bond dissociation enthalpies in kJ/mol, from a machine-learned potential, ±2 kJ/mol)

CCc1cscc1SC + Br -> CSc1cscc1CCBr + [H][H]; broken C-H in CCc1cscc1SC 427.5, Br-H in Br 364.7; formed C-Br in CSc1cscc1CCBr 303.0, H-H in [H][H] 435.4; ΔH 792.2 - 738.4 = 53.8 kJ/mol

CN(C)c1cscc1F + Cl -> Fc1cscc1Cl + CNC; broken C-N in CN(C)c1cscc1F 409.4, Cl-H in Cl 431.1; formed C-Cl in Fc1cscc1Cl 409.2, N-H in CNC 392.6; ΔH 840.5 - 801.8 = 38.7 kJ/mol

CN(C)c1cscc1N + C -> CN + CN(C)c1ccsc1; broken N-C in CN(C)c1cscc1N 437.3, C-H in C 438.0; formed N-C in CN 352.4, C-H in CN(C)c1ccsc1 478.9; ΔH 875.3 - 831.3 = 44.0 kJ/mol

COc1cscc1C=O + OO -> O=CO + COc1cscc1O; broken C-C in COc1cscc1C=O 428.4, O-O in OO 209.5; formed C-O in O=CO 456.8, C-O in COc1cscc1O 474.4; ΔH 637.9 - 931.2 = -293.3 kJ/mol